One bond to hydrogen stretched or pressed, calculated positions (pm) and forces (nN, ±0.014). Atoms in the order of the SMILES, hydrogens last

molecule,bond,relaxed length (pm),length (pm),"force on H, away from its neighbour (nN)",energy above the relaxed shape (zJ)
COC[C@H](CC=O)[Si](C)(C)C,C9–H21,109.1,96.0,10.244,59

# COC[C@H](CC=O)[Si](C)(C)C

atom x y z Fx Fy Fz
C1 -151.7 230.9 -178.8 -0.023 0.000 -0.032
O2 -99.3 114.7 -118.9 0.003 -0.007 0.006
C3 37.3 131.4 -84.3 -0.004 0.042 -0.014
C4 87.9 1.9 -23.2 -0.008 -0.012 -0.014
C5 99.7 -107.8 -128.6 0.043 0.020 -0.004
C6 213.5 -90.0 -225.6 -0.037 -0.044 0.015
O7 296.6 -2.7 -219.3 0.036 0.049 0.007
Si8 -16.7 -53.9 124.5 -0.009 0.077 0.140
C9 89.5 -168.3 227.9 -2.973 7.742 5.198
C10 -169.1 -146.5 68.8 0.009 0.021 0.025
C11 -65.0 95.4 225.6 0.012 0.040 -0.020
H12 -256.3 211.9 -201.4 0.021 -0.004 0.005
H13 -98.5 255.0 -271.4 -0.003 0.003 0.015
H14 -144.5 316.7 -111.2 0.001 0.000 0.007
H15 46.9 213.8 -12.6 0.008 -0.012 0.001
H16 94.8 158.5 -173.6 -0.001 -0.013 0.008
H17 188.3 22.6 15.5 -0.006 0.001 -0.001
H18 114.3 -206.8 -83.8 -0.005 -0.019 -0.005
H19 7.4 -115.9 -186.8 -0.014 -0.005 -0.004
H20 218.6 -165.5 -306.1 -0.008 -0.008 -0.016
H21 118.7 -244.7 177.6 3.103 -8.130 -5.405
H22 33.9 -205.5 314.2 -0.025 0.173 0.040
H23 178.3 -117.0 265.1 -0.087 0.131 0.078
H24 -232.6 -82.1 8.0 -0.001 -0.001 -0.012
H25 -143.0 -234.2 9.4 -0.009 -0.026 -0.009
H26 -226.7 -180.9 154.8 0.013 0.005 -0.012
H27 -119.1 65.5 315.5 -0.002 -0.012 0.009
H28 22.6 152.4 257.3 -0.028 -0.023 -0.012
H29 -129.7 161.7 168.1 -0.005 0.014 0.004